Vibrations (computed, gas phase, harmonic):

**O=CN(Cc1ccco1)C[C@H]1CO1, C9H11NO3**

Harmonic vibrations (cm^-1): 28, 31, 42, 68, 103, 155, 245, 248, 268, 327, 359, 398, 424, 530, 611, 630, 698, 751, 764, 794, 836, 863, 884, 892, 900, 930, 964, 972, 993, 1025, 1030, 1102, 1106, 1138, 1162, 1175, 1179, 1216, 1237, 1254, 1285, 1293, 1320, 1360, 1390, 1422, 1431, 1460, 1471, 1477, 1484, 1535, 1548, 1646, 1747, 2993, 3046, 3063, 3115, 3117, 3122, 3145, 3212, 3258, 3268, 3291
Zero-point energy: 5.259 eV
Entropy at 298.15 K (vibrations below 60 cm^-1 counted as 60): 461.6 J/(mol K)
Rotational constants (GHz): 1.022, 0.630, 0.435

**O=CN(Cc1cccs1)CC1CC1, C10H13NOS**

Harmonic vibrations (cm^-1): 20, 50, 55, 69, 108, 142, 204, 238, 280, 313, 339, 367, 424, 447, 505, 569, 622, 695, 708, 737, 761, 783, 820, 847, 858, 871, 889, 908, 928, 954, 976, 1025, 1032, 1055, 1060, 1086, 1096, 1138, 1160, 1176, 1205, 1214, 1225, 1273, 1274, 1330, 1358, 1385, 1395, 1426, 1439, 1470, 1472, 1473, 1480, 1493, 1519, 1574, 1739, 2986, 3010, 3080, 3082, 3137, 3141, 3147, 3166, 3212, 3226, 3230, 3243, 3256
Zero-point energy: 5.826 eV
Entropy at 298.15 K (vibrations below 60 cm^-1 counted as 60): 473.3 J/(mol K)
Rotational constants (GHz): 0.902, 0.560, 0.377

**O=CN(Cc1cccs1)C[C@H]1CO1, C9H11NO2S**

Harmonic vibrations (cm^-1): 25, 33, 35, 68, 99, 143, 240, 245, 260, 319, 338, 385, 420, 484, 536, 574, 620, 689, 708, 717, 765, 792, 853, 865, 872, 894, 920, 957, 971, 992, 1024, 1062, 1098, 1102, 1135, 1162, 1175, 1180, 1225, 1249, 1284, 1286, 1322, 1364, 1372, 1408, 1429, 1458, 1468, 1476, 1482, 1490, 1534, 1582, 1746, 2986, 3053, 3055, 3102, 3115, 3126, 3147, 3211, 3212, 3226, 3254
Zero-point energy: 5.171 eV
Entropy at 298.15 K (vibrations below 60 cm^-1 counted as 60): 470.4 J/(mol K)
Rotational constants (GHz): 0.963, 0.535, 0.382

**O=CN(Cc1cccs1)C[N+](=O)[O-], C7H8N2O3S**

Harmonic vibrations (cm^-1): 24, 30, 44, 58, 87, 140, 238, 253, 292, 333, 365, 387, 479, 517, 566, 576, 620, 688, 711, 717, 723, 766, 852, 872, 898, 922, 941, 983, 1028, 1043, 1062, 1101, 1190, 1213, 1253, 1283, 1332, 1357, 1361, 1401, 1405, 1435, 1448, 1458, 1484, 1502, 1584, 1628, 1771, 3011, 3047, 3097, 3112, 3186, 3208, 3228, 3256
Zero-point energy: 4.189 eV
Entropy at 298.15 K (vibrations below 60 cm^-1 counted as 60): 468.0 J/(mol K)
Rotational constants (GHz): 1.164, 0.462, 0.379

**O=CN(Cc1cccs1)Cc1cccs1, C11H11NOS2**

Harmonic vibrations (cm^-1): 17, 26, 33, 39, 69, 88, 208, 212, 240, 288, 319, 333, 380, 420, 486, 507, 572, 574, 617, 646, 680, 687, 713, 714, 720, 765, 767, 840, 846, 871, 871, 892, 915, 918, 965, 995, 1023, 1060, 1061, 1098, 1099, 1170, 1184, 1216, 1241, 1262, 1276, 1313, 1364, 1369, 1400, 1409, 1428, 1467, 1482, 1483, 1484, 1488, 1581, 1582, 1749, 2984, 3033, 3046, 3087, 3122, 3205, 3206, 3225, 3225, 3254, 3254
Zero-point energy: 5.403 eV
Entropy at 298.15 K (vibrations below 60 cm^-1 counted as 60): 501.8 J/(mol K)
Rotational constants (GHz): 0.761, 0.341, 0.254

**O=CN(Cc1ccncc1)CC(F)(F)F, C9H9F3N2O**

Harmonic vibrations (cm^-1): 16, 26, 39, 56, 90, 135, 208, 232, 259, 311, 340, 356, 383, 417, 433, 500, 536, 539, 620, 659, 677, 728, 758, 809, 848, 857, 895, 909, 950, 983, 994, 1007, 1008, 1027, 1092, 1106, 1156, 1202, 1205, 1236, 1248, 1265, 1295, 1306, 1334, 1367, 1394, 1432, 1436, 1446, 1467, 1479, 1494, 1531, 1614, 1648, 1759, 2997, 3066, 3083, 3127, 3138, 3171, 3176, 3188, 3193
Zero-point energy: 4.851 eV
Entropy at 298.15 K (vibrations below 60 cm^-1 counted as 60): 486.6 J/(mol K)
Rotational constants (GHz): 0.943, 0.372, 0.298